**Computed vibrations (isolated molecules, harmonic)**

O=C(CCCO)OC(=O)CC1CC1, C9H14O4

Vibrational wavenumbers, cm⁻¹: 22, 37, 52, 69, 85, 129, 153, 172, 190, 244, 303, 328, 334, 393, 445, 501, 506, 560, 614, 668, 743, 760, 783, 823, 845, 858, 888, 918, 931, 967, 987, 1012, 1044, 1055, 1068, 1082, 1102, 1116, 1129, 1145, 1204, 1205, 1217, 1224, 1239, 1298, 1307, 1341, 1382, 1397, 1417, 1419, 1428, 1469, 1475, 1480, 1484, 1517, 1520, 1782, 1869, 3037, 3048, 3057, 3073, 3099, 3108, 3124, 3133, 3147, 3152, 3174, 3234, 3247, 3806
Zero-point energy: 6.148 eV
Entropy at 298.15 K (vibrations below 60 cm^-1 counted as 60): 492.5 J/(mol K)
Rotational constants (GHz): 1.399, 0.431, 0.403

CCO[C@@H]1CC[C@@H](NS(=O)(=O)c2ccncc2)C1, C12H18N2O3S

Vibrational wavenumbers, cm⁻¹: 13, 21, 27, 42, 47, 57, 117, 133, 168, 181, 199, 242, 260, 290, 309, 332, 353, 379, 388, 405, 436, 467, 482, 496, 583, 596, 655, 672, 731, 747, 748, 779, 824, 832, 858, 890, 900, 915, 927, 948, 959, 986, 1004, 1006, 1018, 1033, 1088, 1092, 1099, 1121, 1127, 1133, 1143, 1163, 1188, 1198, 1206, 1226, 1237, 1254, 1256, 1277, 1300, 1311, 1331, 1339, 1346, 1348, 1366, 1377, 1402, 1408, 1435, 1442, 1461, 1484, 1488, 1493, 1508, 1512, 1516, 1534, 1611, 1625, 2991, 3018, 3032, 3036, 3044, 3050, 3075, 3079, 3114, 3130, 3134, 3135, 3140, 3180, 3183, 3214, 3219, 3573
Zero-point energy: 8.137 eV
Entropy at 298.15 K (vibrations below 60 cm^-1 counted as 60): 570.4 J/(mol K)
Rotational constants (GHz): 0.566, 0.229, 0.205

CO/C(C)=C/CN, C5H11NO

Vibrational wavenumbers, cm⁻¹: 54, 104, 143, 169, 244, 269, 306, 340, 450, 470, 513, 574, 790, 839, 856, 952, 1005, 1038, 1069, 1121, 1158, 1178, 1183, 1224, 1260, 1313, 1373, 1425, 1438, 1479, 1486, 1494, 1503, 1519, 1526, 1651, 1726, 3022, 3023, 3052, 3059, 3090, 3114, 3154, 3166, 3199, 3495, 3586
Zero-point energy: 4.352 eV
Entropy at 298.15 K (vibrations below 60 cm^-1 counted as 60): 380.3 J/(mol K)
Rotational constants (GHz): 4.170, 1.545, 1.218

COc1c(C(N)=O)ccnc1Cl, C7H7ClN2O2

Vibrational wavenumbers, cm⁻¹: 52, 79, 113, 157, 172, 196, 208, 302, 337, 361, 376, 387, 425, 505, 562, 578, 616, 659, 672, 759, 808, 833, 838, 885, 1000, 1030, 1101, 1126, 1163, 1182, 1209, 1238, 1247, 1280, 1377, 1424, 1476, 1496, 1503, 1510, 1590, 1613, 1629, 1756, 3038, 3122, 3164, 3198, 3225, 3576, 3726
Zero-point energy: 3.774 eV
Entropy at 298.15 K (vibrations below 60 cm^-1 counted as 60): 437.2 J/(mol K)
Rotational constants (GHz): 1.336, 0.672, 0.468

C#CN1CCC(N(C)C)CC1, C9H16N2

Vibrational wavenumbers, cm⁻¹: 52, 59, 130, 152, 206, 231, 234, 294, 296, 327, 372, 428, 434, 459, 474, 488, 525, 576, 587, 658, 776, 824, 840, 905, 955, 1004, 1018, 1047, 1066, 1097, 1112, 1137, 1140, 1167, 1176, 1195, 1198, 1268, 1286, 1290, 1299, 1327, 1346, 1356, 1384, 1396, 1411, 1426, 1442, 1474, 1481, 1497, 1499, 1501, 1508, 1511, 1514, 1526, 2187, 2869, 2931, 2938, 2965, 2966, 3049, 3052, 3092, 3095, 3108, 3109, 3110, 3111, 3142, 3145, 3477
Zero-point energy: 6.554 eV
Entropy at 298.15 K (vibrations below 60 cm^-1 counted as 60): 437.7 J/(mol K)
Rotational constants (GHz): 3.103, 0.566, 0.496

C#C[C@@H]([C@@H](CO)OCC)[C@@]1(C(N)=O)CC[C@@](Cl)(OC)N1, C13H21ClN2O4

Vibrational wavenumbers, cm⁻¹: 22, 33, 50, 58, 81, 86, 102, 113, 122, 131, 154, 157, 177, 202, 208, 220, 253, 255, 288, 306, 320, 342, 354, 367, 375, 380, 389, 410, 447, 476, 500, 515, 544, 557, 613, 627, 630, 645, 655, 664, 718, 742, 787, 806, 817, 842, 868, 917, 928, 947, 976, 1006, 1028, 1038, 1061, 1071, 1097, 1114, 1124, 1130, 1136, 1154, 1177, 1184, 1202, 1206, 1215, 1234, 1239, 1268, 1283, 1309, 1322, 1334, 1338, 1345, 1352, 1377, 1397, 1403, 1408, 1426, 1441, 1464, 1478, 1489, 1500, 1503, 1506, 1508, 1518, 1520, 1535, 1643, 1757, 2164, 3007, 3024, 3035, 3043, 3044, 3053, 3060, 3083, 3084, 3099, 3111, 3120, 3136, 3142, 3151, 3163, 3456, 3516, 3560, 3691, 3793
Zero-point energy: 9.271 eV
Entropy at 298.15 K (vibrations below 60 cm^-1 counted as 60): 642.4 J/(mol K)
Rotational constants (GHz): 0.478, 0.214, 0.208